Conformers (computed, isolated molecules, atoms numbered as in the SMILES, hydrogens last, ±0.4 kJ/mol):

CC(=O)[C@H]1C[C@@H](Cc2ccccc2)CO1

conformer: shape | relative energy (kJ/mol)
1: C1-C2-C4-C5 -95°; C5-C6-C7-C8 179°; C6-C7-C8-C9 80° | 0.0
2: C1-C2-C4-C5 -93°; C5-C6-C7-C8 -65°; C6-C7-C8-C9 -80° | 0.1
3: C1-C2-C4-C5 -90°; C5-C6-C7-C8 55°; C6-C7-C8-C9 90° | 1.8

CO[C@H]1CCC[C@H](/C=C/c2ccncn2)CS1

1: C1-O2-C3-C4 163°; C6-C7-C8-C9 122°; C8-C9-C10-C11 178° | 0.0
2: C1-O2-C3-C4 162°; C6-C7-C8-C9 127°; C8-C9-C10-C11 7° | 4.5
3: C1-O2-C3-C4 162°; C6-C7-C8-C9 -4°; C8-C9-C10-C11 -11° | 5.7
4: C1-O2-C3-C4 163°; C6-C7-C8-C9 -130°; C8-C9-C10-C11 -11° | 5.9
5: C1-O2-C3-C4 164°; C6-C7-C8-C9 120°; C8-C9-C10-C11 179° | 8.7

CO[C@H]1CCC[C@H](/C=C\c2ccncn2)CS1

1: C1-O2-C3-C4 163°; C6-C7-C8-C9 91°; C8-C9-C10-C11 166° | 0.0
2: C1-O2-C3-C4 164°; C6-C7-C8-C9 144°; C8-C9-C10-C11 -162° | 0.3
3: C1-O2-C3-C4 166°; C6-C7-C8-C9 145°; C8-C9-C10-C11 -166° | 2.3
4: C1-O2-C3-C4 85°; C6-C7-C8-C9 141°; C8-C9-C10-C11 -162° | 7.5
5: C1-O2-C3-C4 163°; C6-C7-C8-C9 107°; C8-C9-C10-C11 -37° | 7.9

CO[C@H]1CCC[C@@H](/C=C/c2ccncn2)CS1

1: C1-O2-C3-C4 167°; C6-C7-C8-C9 -122°; C8-C9-C10-C11 -177° | 0.0
2: C1-O2-C3-C4 166°; C6-C7-C8-C9 6°; C8-C9-C10-C11 -176° | 2.0
3: C1-O2-C3-C4 166°; C6-C7-C8-C9 123°; C8-C9-C10-C11 -4° | 5.8
4: C1-O2-C3-C4 163°; C6-C7-C8-C9 -117°; C8-C9-C10-C11 178° | 9.5
5: C1-O2-C3-C4 165°; C6-C7-C8-C9 119°; C8-C9-C10-C11 9° | 9.8

CS[C@H]1OC[C@H](C(=O)N(C)c2ccncc2NO)C[C@H](C)[C@H]1NO

1: C1-S2-C3-O4 62°; C5-C6-C7-O8 -103°; C6-C7-N9-C10 179°; C7-N9-C11-C12 69°; C15-C16-N17-O18 37° | 0.0
2: C1-S2-C3-O4 -180°; C5-C6-C7-O8 -28°; C6-C7-N9-C10 178°; C7-N9-C11-C12 -67°; C15-C16-N17-O18 34° | 7.7
3: C1-S2-C3-O4 62°; C5-C6-C7-O8 -93°; C6-C7-N9-C10 180°; C7-N9-C11-C12 -102°; C15-C16-N17-O18 120° | 9.3
4: C1-S2-C3-O4 -70°; C5-C6-C7-O8 -84°; C6-C7-N9-C10 -179°; C7-N9-C11-C12 -97°; C15-C16-N17-O18 121° | 10.2
5: C1-S2-C3-O4 66°; C5-C6-C7-O8 -104°; C6-C7-N9-C10 16°; C7-N9-C11-C12 -125°; C15-C16-N17-O18 9°; hydrogen bond N17-H···O8 1.96 Å | 24.3

CS[C@H]1OC[C@H](C(=O)N(C)c2ccncc2NO)C[C@@H](C)[C@H]1NO

1: C1-S2-C3-O4 60°; C5-C6-C7-O8 -36°; C6-C7-N9-C10 -2°; C7-N9-C11-C12 -124°; C15-C16-N17-O18 8°; hydrogen bond N17-H···O8 1.94 Å | 0.0
2: C1-S2-C3-O4 69°; C5-C6-C7-O8 -25°; C6-C7-N9-C10 178°; C7-N9-C11-C12 -67°; C15-C16-N17-O18 32° | 1.4
3: C1-S2-C3-O4 116°; C5-C6-C7-O8 -35°; C6-C7-N9-C10 180°; C7-N9-C11-C12 99°; C15-C16-N17-O18 -123° | 1.5
4: C1-S2-C3-O4 63°; C5-C6-C7-O8 -24°; C6-C7-N9-C10 178°; C7-N9-C11-C12 -66°; C15-C16-N17-O18 32° | 11.4
5: C1-S2-C3-O4 -36°; C5-C6-C7-O8 -71°; C6-C7-N9-C10 -173°; C7-N9-C11-C12 -101°; C15-C16-N17-O18 -30° | 12.6